# Geometry and vibrations (computed, gas phase, Å, at the energy minimum)

## CC(=O)C[C@H](C=O)CCCO, C8H14O3

25
CC(=O)C[C@H](C=O)CCCO C8H14O3
O -0.4980 -2.4128 1.5241
C -0.3582 0.3463 1.0855
H 1.2255 3.4800 -0.8977
O 1.5980 2.6959 -0.4921
H -0.5526 0.0529 2.1239
C -1.0088 -2.0275 0.4946
H 0.1582 1.5603 -1.4546
O -1.7146 2.1874 0.3147
H -2.5141 -2.6924 -0.8884
H -0.8609 -2.9641 -1.4100
C 1.2379 1.5678 -1.2821
H 1.7334 1.6062 -2.2554
H 2.7613 0.2874 -0.5151
H 1.3465 -0.5486 -1.1131
H -0.9596 -0.3868 -0.8735
H -2.2402 -0.3239 0.2896
C 1.1646 0.2338 0.9017
C -1.5242 -2.9896 -0.5439
H 1.4839 -0.7168 1.3262
H 1.6387 1.0205 1.4906
C -1.1768 -0.5571 0.1827
H -1.5490 -3.9964 -0.1397
C 1.6710 0.3216 -0.5373
H -0.2522 2.4732 1.6624
C -0.8099 1.7825 1.0070

Frequencies (harmonic, cm-1): 43, 50, 67, 87, 117, 132, 156, 210, 229, 255, 280, 328, 333, 404, 444, 473, 582, 592, 659, 765, 788, 835, 866, 881, 940, 964, 977, 1029, 1036, 1080, 1115, 1124, 1163, 1180, 1192, 1231, 1257, 1278, 1311, 1320, 1341, 1387, 1390, 1400, 1413, 1431, 1460, 1462, 1474, 1486, 1490, 1501, 1540, 1767, 1775, 2949, 3016, 3018, 3038, 3041, 3044, 3054, 3058, 3082, 3087, 3107, 3113, 3164, 3856
Zero-point energy: 561 kJ/mol
Entropy at 298.15 K (vibrations below 60 cm^-1 counted as 60): 472.0 J/(mol K)
Rotational constants (GHz): 1.642, 0.673, 0.591

## CC(=O)C[C@H](C=O)COC(C)=O, C8H12O4

24
CC(=O)C[C@H](C=O)COC(C)=O C8H12O4
H -4.2872 0.4488 -1.1667
H 3.8124 -0.2337 -1.5163
H 0.2301 1.2146 2.3577
H -2.7619 1.3030 -1.5095
O -0.7043 1.8422 0.6914
H 2.5766 0.9562 -1.9006
H 1.5340 -0.9582 1.9924
C -0.3712 -0.4995 1.0675
O -3.1731 -0.4045 0.9428
H -0.6477 -0.1430 -1.0452
O 1.7835 -0.7860 -0.0552
H -0.9494 -0.9474 1.8830
H -3.0285 -0.2942 -2.1951
H 0.8692 -2.2533 0.9700
O 2.6096 0.9237 1.1495
C -0.2651 0.9726 1.4052
H -1.1314 -1.7477 -0.5147
H 3.9915 1.4493 -0.9462
C 3.2927 0.6446 -1.1422
C -3.2199 0.3309 -1.3226
C -2.5765 -0.2592 -0.1015
C 2.5529 0.3095 0.1155
C 0.9901 -1.1786 1.0759
C -1.1265 -0.6901 -0.2352

Frequencies (harmonic, cm-1): 22, 43, 50, 56, 83, 87, 130, 158, 180, 222, 288, 290, 351, 384, 432, 483, 560, 601, 624, 636, 672, 821, 835, 850, 884, 946, 971, 981, 1020, 1036, 1073, 1087, 1116, 1166, 1201, 1229, 1269, 1275, 1304, 1366, 1390, 1400, 1407, 1417, 1429, 1462, 1474, 1480, 1486, 1488, 1495, 1770, 1777, 1800, 2984, 3036, 3040, 3043, 3067, 3082, 3114, 3115, 3142, 3143, 3165, 3184
Zero-point energy: 509 kJ/mol
Entropy at 298.15 K (vibrations below 60 cm^-1 counted as 60): 493.9 J/(mol K)
Rotational constants (GHz): 1.774, 0.511, 0.505

## CC(=O)C[C@H](C=O)COC(F)(F)F, C7H9F3O3

22
CC(=O)C[C@H](C=O)COC(F)(F)F C7H9F3O3
H 2.1436 -0.6194 1.0855
H -1.3725 0.2870 0.1172
H -1.5619 0.6080 -3.6245
O -1.3007 -2.2190 1.8595
O 0.3315 -0.5179 -2.3906
F 1.7595 2.5949 0.6362
C -0.9963 -0.5916 -0.4105
H -1.9107 1.5100 -2.1325
C 1.4870 1.8845 1.7366
C -1.8061 0.5168 -2.5712
F 2.6640 1.5424 2.2722
C 1.2909 -0.1540 0.5902
C -0.7148 -0.2267 -1.8507
H 1.6209 0.3270 -0.3276
F 0.8517 2.6666 2.5886
H 0.6780 -1.9238 -0.3427
C -0.1762 -1.8934 1.5759
H 0.6678 -2.1370 2.2478
H -1.8167 -1.3126 -0.3960
C 0.2087 -1.1726 0.3030
H -2.7612 0.0078 -2.4458
O 0.7136 0.8232 1.4794

Frequencies (harmonic, cm-1): 15, 31, 48, 61, 89, 110, 148, 154, 166, 214, 246, 328, 408, 435, 442, 463, 526, 586, 619, 627, 652, 702, 823, 834, 878, 885, 952, 963, 983, 1046, 1091, 1130, 1169, 1195, 1197, 1230, 1251, 1274, 1313, 1325, 1344, 1395, 1412, 1424, 1435, 1462, 1475, 1486, 1531, 1769, 1787, 2923, 3028, 3044, 3054, 3066, 3093, 3116, 3138, 3166
Zero-point energy: 423 kJ/mol
Entropy at 298.15 K (vibrations below 60 cm^-1 counted as 60): 496.7 J/(mol K)
Rotational constants (GHz): 0.966, 0.496, 0.390

## CC(=O)C[C@H](C=O)C[SiH3], C6H12O2Si

21
CC(=O)C[C@H](C=O)C[SiH3] C6H12O2Si
C 2.2762 -1.6793 1.4657
H 1.7531 -2.6334 1.3880
C 0.6012 -0.3461 0.0471
H -2.4707 0.9252 -0.9962
H -1.4421 -0.2220 -1.8253
H 2.8143 -1.6317 2.4070
C -1.4249 0.6446 -1.1583
H 2.9690 -1.6169 0.6264
H -0.6155 3.2643 -1.1365
H 0.7904 1.7789 -2.3892
O -1.3970 -1.8596 1.1583
H -0.7346 1.1348 0.8318
C 1.2565 -0.5788 1.3952
O 0.9720 0.1038 2.3545
H -1.3498 2.4078 -3.2661
Si -0.6079 2.0895 -2.0311
H 0.5591 -1.2850 -0.5065
H -2.7190 -0.3488 1.0882
C -1.7026 -0.7268 0.8753
H 1.2575 0.3256 -0.5131
C -0.7853 0.2540 0.1848

Frequencies (harmonic, cm-1): 29, 49, 66, 96, 132, 148, 167, 174, 287, 309, 366, 377, 476, 522, 581, 603, 688, 752, 810, 850, 861, 890, 948, 964, 969, 974, 995, 1039, 1069, 1130, 1159, 1213, 1224, 1248, 1314, 1356, 1388, 1403, 1420, 1458, 1459, 1474, 1486, 1774, 1779, 2251, 2252, 2259, 2929, 3017, 3041, 3041, 3044, 3068, 3095, 3114, 3164
Zero-point energy: 435 kJ/mol
Entropy at 298.15 K (vibrations below 60 cm^-1 counted as 60): 450.7 J/(mol K)
Rotational constants (GHz): 1.991, 0.785, 0.647

## CC(=O)C[C@H](C=O)C[Si](C)(C)C, C9H18O2Si

30
CC(=O)C[C@H](C=O)C[Si](C)(C)C C9H18O2Si
H -4.6414 -1.7119 0.8770
H -0.9730 -0.5346 1.1932
C -0.8429 -1.4019 -2.1199
H 1.0160 0.3314 2.4872
H 1.4620 -0.4053 -1.7280
H 1.3947 2.0497 2.4208
C -3.5922 -1.9887 0.8911
C 0.8964 1.2363 1.8897
H 3.9618 0.7333 -0.6363
C -0.5433 -0.5331 -0.9227
H 1.6805 2.5210 -1.8172
C 0.9822 -0.4480 -0.7416
C 1.2441 2.5782 -0.8188
H 3.9429 1.7119 0.8289
C -2.7719 -0.9575 0.1700
H -0.9971 -2.1263 0.4527
H 0.1674 2.7136 -0.9322
H 1.3437 -1.3722 -0.2800
H -3.2432 -2.1058 1.9176
O -3.2763 -0.0591 -0.4682
H -0.1660 1.4800 1.8467
H -3.4548 -2.9467 0.3881
H 1.6376 3.4734 -0.3351
C 3.4912 0.8469 0.3413
C -1.2657 -1.0813 0.2942
H -0.9456 0.4559 -1.1650
H 3.7385 -0.0350 0.9342
O -1.5007 -2.4138 -2.0832
H -0.3867 -1.0641 -3.0687
Si 1.6419 1.0538 0.1843

Frequencies (harmonic, cm-1): 12, 30, 41, 72, 92, 133, 145, 149, 152, 162, 170, 193, 209, 221, 229, 261, 298, 336, 377, 395, 477, 590, 613, 652, 669, 677, 703, 705, 712, 776, 800, 836, 856, 864, 869, 880, 890, 968, 998, 1038, 1071, 1122, 1158, 1212, 1223, 1243, 1289, 1291, 1298, 1309, 1354, 1386, 1402, 1419, 1453, 1455, 1461, 1461, 1464, 1472, 1474, 1476, 1480, 1486, 1771, 1776, 2924, 2994, 3024, 3026, 3027, 3032, 3041, 3052, 3056, 3101, 3104, 3109, 3110, 3110, 3112, 3112, 3113, 3164
Zero-point energy: 661 kJ/mol
Entropy at 298.15 K (vibrations below 60 cm^-1 counted as 60): 546.7 J/(mol K)
Rotational constants (GHz): 1.273, 0.421, 0.379

## CC(=O)CC[C@H](C=O)C1CC1, C9H14O2

25
CC(=O)CC[C@H](C=O)C1CC1 C9H14O2
C 1.7256 -2.6739 0.1075
C -0.3333 -0.9033 1.9200
O -0.8806 0.6788 -1.9663
H 0.7903 -3.1424 -0.1632
C -1.4316 1.3926 -1.1544
H -3.1113 1.7436 -2.4293
H 2.3885 -0.9519 1.3260
C 2.2385 -1.5783 -0.7866
H 2.4456 -3.3316 0.5690
C -2.7631 2.0368 -1.4442
H -0.2709 -0.9316 -0.1816
O -0.6945 -0.1228 2.7699
C 1.6762 -1.2418 0.5632
H 1.1672 1.1571 -0.3871
H -2.6679 3.1217 -1.3928
H -0.4698 -1.9902 2.0682
C 0.4941 0.9805 0.4519
C -0.8216 1.6977 0.1961
H -0.6838 2.7819 0.2429
H 1.6394 -1.3035 -1.6428
H 3.3054 -1.5004 -0.9261
H -3.4911 1.7433 -0.6878
H 0.9578 1.3957 1.3475
H -1.5548 1.4671 0.9723
C 0.3457 -0.5249 0.6280

Frequencies (harmonic, cm-1): 27, 37, 70, 89, 94, 124, 169, 194, 248, 291, 332, 352, 429, 463, 473, 601, 655, 760, 773, 803, 836, 854, 887, 931, 938, 967, 983, 1014, 1032, 1055, 1081, 1107, 1139, 1151, 1175, 1197, 1204, 1219, 1225, 1266, 1292, 1351, 1386, 1392, 1406, 1409, 1431, 1460, 1475, 1476, 1477, 1486, 1517, 1766, 1772, 2924, 3023, 3034, 3045, 3056, 3078, 3106, 3115, 3142, 3146, 3151, 3163, 3230, 3243
Zero-point energy: 561 kJ/mol
Entropy at 298.15 K (vibrations below 60 cm^-1 counted as 60): 464.6 J/(mol K)
Rotational constants (GHz): 1.524, 0.710, 0.549